# Bonds broken and formed, computed (gas phase, 298.15 K, bond dissociation enthalpies in kJ/mol, machine-learned potential, ±2 kJ/mol)

COC(=O)CCCCS + CCl -> C + COC(=O)C(Cl)CCCS: ΔH -9.6 kJ/mol
  broken: H-C in COC(=O)CCCCS 393.3, C-Cl in CCl 349.7
  formed: H-C in C 438.0, C-Cl in COC(=O)C(Cl)CCCS 314.6

CC(C)(C)CCON=O + ClCl -> Cl + CC(C)(CCl)CCON=O: ΔH -121.3 kJ/mol
  broken: H-C in CC(C)(C)CCON=O 426.1, Cl-Cl in ClCl 242.0
  formed: H-Cl in Cl 431.1, C-Cl in CC(C)(CCl)CCON=O 358.3

NCCC(=O)CBr + F -> NCCF + O=CCBr: ΔH 78.5 kJ/mol
  broken: C-C in NCCC(=O)CBr 355.7, F-H in F 570.3
  formed: C-F in NCCF 476.5, C-H in O=CCBr 371.0

CC(=O)OCBr + [H][H] -> CC(=O)O + CBr: ΔH -89.5 kJ/mol
  broken: O-C in CC(=O)OCBr 353.3, H-H in [H][H] 435.4
  formed: O-H in CC(=O)O 457.3, C-H in CBr 420.9

CC(F)CN(C)C + BrBr -> CN(C)CBr + CC(F)Br: ΔH -48.7 kJ/mol
  broken: C-C in CC(F)CN(C)C 342.3, Br-Br in BrBr 192.5
  formed: C-Br in CN(C)CBr 289.7, C-Br in CC(F)Br 293.8